## Calculated deprotonation enthalpies (isolated molecules, 298.15 K, ±0.5 kcal/mol)

### NC(=O)N1CC(Cc2ccccc2)CC1=O

| ion formed | atom | deprotonation enthalpy (kcal/mol) |
| --- | --- | --- |
| NC(=O)N1CC(Cc2ccccc2)[CH-]C1=O | C | 356.0 |
| [NH-]C(=O)N1CC(Cc2ccccc2)CC1=O | N | 358.1 |

### NC1CCN(Cc2ccccc2)C1

| ion formed | atom | deprotonation enthalpy (kcal/mol) |
| --- | --- | --- |
| [NH-]C1CCN(Cc2ccccc2)C1 | N | 391.5 |

### CC(=O)OCN(C)C(=O)CCC#N

| ion formed | atom | deprotonation enthalpy (kcal/mol) |
| --- | --- | --- |
| [CH2-]C(=O)OCN(C)C(=O)CCC#N | C | 354.4 |
| CC(=O)OCN(C)C(=O)[CH-]CC#N | C | 354.5 |
| CC(=O)OCN(C)C(=O)C[CH-]C#N | C | 364.1 |

### N#CC1CCC(=O)N1

| ion formed | atom | deprotonation enthalpy (kcal/mol) |
| --- | --- | --- |
| N#CC1CCC(=O)[N-]1 | N | 346.8 |
| N#CC1C[CH-]C(=O)N1 | C | 362.4 |
| N#C[C-]1CCC(=O)N1 | C | 363.7 |

### NC(=O)c1cc(F)cnc1C(Cl)C1CCSCN1

| ion formed | atom | deprotonation enthalpy (kcal/mol) |
| --- | --- | --- |
| [NH-]C(=O)c1cc(F)cnc1C(Cl)C1CCSCN1 | N | 339.9 |
| NC(=O)c1cc(F)cnc1C(Cl)C1CCSC[N-]1 | N | 350.1 |

### O=C(Nc1ccc([N+](=O)[O-])cc1)NC1CO1

| ion formed | atom | deprotonation enthalpy (kcal/mol) |
| --- | --- | --- |
| O=C([N-]c1ccc([N+](=O)[O-])cc1)NC1CO1 | N | 327.9 |
| O=C([N-]C1CO1)Nc1ccc([N+](=O)[O-])cc1 | N | 332.3 |

### C#CC1CCN(N(C)C)C(=O)C1

| ion formed | atom | deprotonation enthalpy (kcal/mol) |
| --- | --- | --- |
| C#CC1[CH-]C(=O)N(N(C)C)CC1 | C | 368.7 |
| [C-]#CC1CCN(N(C)C)C(=O)C1 | C | 371.2 |

### CC(=O)CNCC(C)(C)C

| ion formed | atom | deprotonation enthalpy (kcal/mol) |
| --- | --- | --- |
| [CH2-]C(=O)CNCC(C)(C)C | C | 361.8 |
| CC(=O)[CH-]NCC(C)(C)C | C | 362.6 |
| CC(=O)C[N-]CC(C)(C)C | N | 377.0 |

### CC(=O)N1CCC(C=O)C1

| ion formed | atom | deprotonation enthalpy (kcal/mol) |
| --- | --- | --- |
| CC(=O)N1CC[C-](C=O)C1 | C | 353.7 |
| [CH2-]C(=O)N1CCC(C=O)C1 | C | 371.2 |

### CS(=O)(=O)N1CC(S)CC1=O

| ion formed | atom | deprotonation enthalpy (kcal/mol) |
| --- | --- | --- |
| CS(=O)(=O)N1CC([S-])CC1=O | S | 334.6 |
| CS(=O)(=O)N1CC(S)[CH-]C1=O | C | 347.1 |
| [CH2-]S(=O)(=O)N1CC(S)CC1=O | C | 355.6 |

### C[Si](C)(C)C(CC(F)F)C(=O)O

| ion formed | atom | deprotonation enthalpy (kcal/mol) |
| --- | --- | --- |
| C[Si](C)(C)C(CC(F)F)C(=O)[O-] | O | 333.4 |
| C[Si](C)(C)[C-](CC(F)F)C(=O)O | C | 348.5 |